Relaxed molecules, calculated positions (Å). Atoms in the order of the SMILES, hydrogens last

19
C6H8N2O3
C -2.723 0.731 -0.687
C -1.558 0.390 0.199
O -1.214 1.093 1.135
N -0.885 -0.756 -0.104
C 0.296 -1.119 0.629
C 1.549 -0.407 0.085
O 1.727 -0.738 -1.257
C 2.708 -0.831 0.899
N 3.587 -1.157 1.576
C 1.428 1.120 0.225
O 1.454 1.801 -0.766
H -2.452 1.595 -1.291
H -3.565 1.013 -0.060
H -3.013 -0.088 -1.342
H -1.082 -1.229 -0.966
H 0.462 -2.190 0.535
H 0.155 -0.868 1.679
H 1.788 0.107 -1.728
H 1.338 1.526 1.237

Bonds of each atom but hydrogen, with their lengths:
C1: C2 1.503, H12 1.088, H13 1.087, H14 1.088
C2: C1 1.503, O3 1.220, N4 1.363
O3: C2 1.220
N4: C2 1.363, C5 1.437, H15 1.003
C5: N4 1.437, C6 1.540, H16 1.088, H17 1.089
C6: C5 1.540, O7 1.394, C8 1.478, C10 1.538
O7: C6 1.394, H18 0.969
C8: C6 1.478, N9 1.156
N9: C8 1.156
C10: C6 1.538, O11 1.203, H19 1.094
O11: C10 1.203

Double bonds: C2=O3, C10=O11
Triple bond: C8#N9

SMILES: CC(=O)NC[C@](O)(C#N)C=O


34
C14H17NO2
C 3.854 0.524 0.625
C 2.818 0.846 1.394
C 1.498 0.142 1.425
O 1.549 -0.942 0.472
C 0.671 -1.942 0.680
O -0.004 -2.051 1.672
C 0.605 -2.848 -0.519
C -0.074 -2.118 -1.655
C -0.974 -2.873 -2.588
C -1.560 -1.914 -1.584
C 0.344 1.050 1.082
C -0.815 1.051 1.851
C -1.898 1.849 1.508
C -1.847 2.660 0.374
N -2.911 3.503 0.053
C -0.684 2.659 -0.403
C 0.396 1.866 -0.048
H 4.771 1.093 0.672
H 3.807 -0.310 -0.060
H 2.882 1.691 2.071
H 1.330 -0.284 2.414
H 0.031 -3.728 -0.236
H 1.611 -3.154 -0.808
H 0.499 -1.307 -2.080
H -0.983 -2.587 -3.627
H -1.107 -3.929 -2.405
H -1.960 -0.979 -1.943
H -2.071 -2.333 -0.728
H -0.879 0.404 2.716
H -2.792 1.842 2.119
H -3.802 3.200 0.409
H -2.969 3.748 -0.921
H -0.628 3.292 -1.279
H 1.291 1.878 -0.655

Bonds of each atom but hydrogen, with their lengths:
C1: C2 1.330, H18 1.080, H19 1.080
C2: C1 1.330, C3 1.496, H20 1.085
C3: C2 1.496, O4 1.444, C11 1.508, H21 1.090
O4: C3 1.444, C5 1.347
C5: O4 1.347, O6 1.205, C7 1.504
O6: C5 1.205
C7: C5 1.504, C8 1.511, H22 1.088, H23 1.091
C8: C7 1.511, C9 1.500, C10 1.502, H24 1.080
C9: C8 1.500, C10 1.507, H25 1.078, H26 1.080
C10: C8 1.502, C9 1.507, H27 1.078, H28 1.081
C11: C3 1.508, C12 1.391, C17 1.395
C12: C11 1.391, C13 1.388, H29 1.082
C13: C12 1.388, C14 1.395, H30 1.083
C14: C13 1.395, N15 1.395, C16 1.399
N15: C14 1.395, H31 1.006, H32 1.006
C16: C14 1.399, C17 1.386, H33 1.082
C17: C11 1.395, C16 1.386, H34 1.081

Double bonds: C1=C2, C5=O6
Aromatic bonds: C11:C12, C11:C17, C12:C13, C13:C14, C14:C16, C16:C17

C3 [C@H]: H21, O4, C11 anticlockwise seen from C2

SMILES: C=C[C@H](OC(=O)CC1CC1)c1ccc(N)cc1


22
C9H11NO
C -0.954 3.439 0.458
C -0.489 2.011 0.408
C 0.859 1.684 0.547
C 1.286 0.363 0.484
C 0.372 -0.670 0.285
C 0.861 -2.068 0.175
N -0.157 -3.119 -0.045
C 0.769 -2.802 -1.114
O 0.266 -2.233 -2.265
C -0.979 -0.352 0.153
C -1.399 0.973 0.213
H -0.157 4.100 0.791
H -1.280 3.777 -0.527
H -1.797 3.552 1.138
H 1.583 2.472 0.707
H 2.338 0.134 0.592
H 1.707 -2.309 0.807
H 0.092 -3.979 0.427
H 1.540 -3.516 -1.362
H -0.311 -1.505 -2.012
H -1.695 -1.152 0.026
H -2.453 1.201 0.116

Bonds of each atom but hydrogen, with their lengths:
C1: C2 1.503, H12 1.088, H13 1.091, H14 1.089
C2: C1 1.503, C3 1.394, C11 1.394
C3: C2 1.394, C4 1.390, H15 1.082
C4: C3 1.390, C5 1.394, H16 1.082
C5: C4 1.394, C6 1.485, C10 1.394
C6: C5 1.485, N7 1.480, C8 1.486, H17 1.083
N7: C6 1.480, C8 1.449, H18 1.012
C8: C6 1.486, N7 1.449, O9 1.379, H19 1.080
O9: C8 1.379, H20 0.963
C10: C5 1.394, C11 1.391, H21 1.081
C11: C2 1.394, C10 1.391, H22 1.083

Aromatic bonds: C2:C3, C2:C11, C3:C4, C4:C5, C5:C10, C10:C11

SMILES: Cc1ccc([C@H]2N[C@H]2O)cc1